Bonds broken and formed, calculated (gas phase, 298.15 K, bond dissociation enthalpies in kcal/mol, machine-learned potential, ±0.6 kcal/mol)

CCc1cc(CC)cc(C2CC2)c1 + chlorine (ClCl) -> hydrogen chloride (Cl) + CCc1cc(CC)c(Cl)c(C2CC2)c1
Broken: H-C in CCc1cc(CC)cc(C2CC2)c1 112.2, Cl-Cl in chlorine (ClCl) 57.8
Formed: H-Cl in hydrogen chloride (Cl) 103.0, C-Cl in CCc1cc(CC)c(Cl)c(C2CC2)c1 96.5
ΔH = 170.0 - 199.5 = -29.5 kcal/mol